## Calculated enthalpies of isomers (isolated molecules, 298.15 K, ±0.011 eV)

### C16H32N2O

isomer: relative enthalpy (eV)
CC[C@H](N)[C@]12CCC[C@@H]1C[C@H](N(C)C)[C@H](O)CCC2: 0.000
CC[C@H](N)[C@]12CCC[C@H]1C[C@@H](N(C)C)[C@@H](O)CCC2: 0.018
CC[C@H](N)[C@]12CCC[C@@H]1C[C@@H](N(C)C)[C@H](O)CCC2: 0.024
CC[C@H](N)[C@]12CCC[C@H]1C[C@H](N(C)C)[C@H](O)CCC2: 0.108

### C12H15NO

CC(=O)c1cccc(/C=C/N(C)C)c1: 0.000
CC(=O)c1cccc(/C=C\N(C)C)c1: 0.178